Calculated interaction energies (isolated molecules, molecules kept rigid in the shapes that they have in contact, zero with the same shapes far apart, ±0.1 kcal/mol)

C#CCC[SiH2]Br and water, O, Si···O:

distance (Å): energy (kcal/mol)
2.54: -4.0
2.74: -5.8
2.94: -6.3
3.14: -6.0
3.34: -5.4
3.64: -4.3
3.94: -3.2
4.44: -1.8
4.94: -1.0
5.94: -0.3
6.94: -0.1
8.94: 0.0

COCCP and methanol, CO, O···H:

1.48: -1.9
1.68: -6.1
1.88: -6.9
2.08: -6.5
2.28: -5.6
2.58: -4.1
2.88: -3.0
3.38: -1.7
3.88: -1.0
4.88: -0.4
5.88: -0.2
7.88: -0.1

benzene, c1ccccc1 and isobutane, CC(C)C, C···C:

3.35: -1.6
3.55: -2.7
3.75: -3.0
3.95: -2.8
4.15: -2.4
4.45: -1.9
4.75: -1.4
5.25: -0.8
5.75: -0.5
6.75: -0.2
7.75: -0.1
9.75: 0.0